## Bond dissociation enthalpies (computed, isolated molecules, 298.15 K, ±2 kJ/mol)

### CSC1CCCC(C(=O)N=[N+]=[N-])C1

{"bond": "C-H", "radicals_formed": "CSC1CC[CH]C(C(=O)N=[N+]=[N-])C1 + [H]", "bond_dissociation_enthalpy_kj_per_mol": 418}
{"bond": "C-H", "radicals_formed": "CSC1C[CH]CC(C(=O)N=[N+]=[N-])C1 + [H]", "bond_dissociation_enthalpy_kj_per_mol": 416}
{"bond": "C-H", "radicals_formed": "CSC1[CH]CCC(C(=O)N=[N+]=[N-])C1 + [H]", "bond_dissociation_enthalpy_kj_per_mol": 413}
{"bond": "C-H", "radicals_formed": "CSC1[CH]C(C(=O)N=[N+]=[N-])CCC1 + [H]", "bond_dissociation_enthalpy_kj_per_mol": 413}
{"bond": "C-H", "radicals_formed": "[CH2]SC1CCCC(C(=O)N=[N+]=[N-])C1 + [H]", "bond_dissociation_enthalpy_kj_per_mol": 392}
{"bond": "C-H", "radicals_formed": "CS[C]1CCCC(C(=O)N=[N+]=[N-])C1 + [H]", "bond_dissociation_enthalpy_kj_per_mol": 387}
{"bond": "C-C", "radicals_formed": "CSC1C[CH]CCC1 + [N-]=[N+]=N[C]=O", "bond_dissociation_enthalpy_kj_per_mol": 374}
{"bond": "C-H", "radicals_formed": "CSC1CCC[C](C(=O)N=[N+]=[N-])C1 + [H]", "bond_dissociation_enthalpy_kj_per_mol": 374}
{"bond": "C-N", "radicals_formed": "CSC1CCCC([C]=O)C1 + [N]=[N+]=[N-]", "bond_dissociation_enthalpy_kj_per_mol": 329}
{"bond": "C-S", "radicals_formed": "[CH3] + [N-]=[N+]=NC(=O)C1CCCC([S])C1", "bond_dissociation_enthalpy_kj_per_mol": 309}
{"bond": "C-S", "radicals_formed": "C[S] + [N-]=[N+]=NC(=O)C1C[CH]CCC1", "bond_dissociation_enthalpy_kj_per_mol": 304}

### CSC1CCCC(C(=O)O)C1

{"bond": "C-O", "radicals_formed": "CSC1CCCC([C]=O)C1 + [OH]", "bond_dissociation_enthalpy_kj_per_mol": 457}
{"bond": "O-H", "radicals_formed": "CSC1CCCC(C([O])=O)C1 + [H]", "bond_dissociation_enthalpy_kj_per_mol": 456}
{"bond": "C-H", "radicals_formed": "CSC1[CH]CCC(C(=O)O)C1 + [H]", "bond_dissociation_enthalpy_kj_per_mol": 419}
{"bond": "C-H", "radicals_formed": "CSC1CC[CH]C(C(=O)O)C1 + [H]", "bond_dissociation_enthalpy_kj_per_mol": 418}
{"bond": "C-H", "radicals_formed": "CSC1C[CH]CC(C(=O)O)C1 + [H]", "bond_dissociation_enthalpy_kj_per_mol": 414}
{"bond": "C-H", "radicals_formed": "CSC1[CH]C(C(=O)O)CCC1 + [H]", "bond_dissociation_enthalpy_kj_per_mol": 412}
{"bond": "C-H", "radicals_formed": "[CH2]SC1CCCC(C(=O)O)C1 + [H]", "bond_dissociation_enthalpy_kj_per_mol": 391}
{"bond": "C-H", "radicals_formed": "CS[C]1CCCC(C(=O)O)C1 + [H]", "bond_dissociation_enthalpy_kj_per_mol": 387}
{"bond": "C-C", "radicals_formed": "CSC1C[CH]CCC1 + O=[C]O", "bond_dissociation_enthalpy_kj_per_mol": 384}
{"bond": "C-H", "radicals_formed": "CSC1CCC[C](C(=O)O)C1 + [H]", "bond_dissociation_enthalpy_kj_per_mol": 379}
{"bond": "C-S", "radicals_formed": "[CH3] + O=C(O)C1CCCC([S])C1", "bond_dissociation_enthalpy_kj_per_mol": 309}
{"bond": "C-S", "radicals_formed": "C[S] + O=C(O)C1C[CH]CCC1", "bond_dissociation_enthalpy_kj_per_mol": 304}

### CSC1CCCC(C(C)(C)C)C1

{"bond": "C-H", "radicals_formed": "[CH2]C(C)(C)C1CCCC(SC)C1 + [H]", "bond_dissociation_enthalpy_kj_per_mol": 425}
{"bond": "C-H", "radicals_formed": "CSC1C[CH]CC(C(C)(C)C)C1 + [H]", "bond_dissociation_enthalpy_kj_per_mol": 413}
{"bond": "C-H", "radicals_formed": "CSC1CC[CH]C(C(C)(C)C)C1 + [H]", "bond_dissociation_enthalpy_kj_per_mol": 412}
{"bond": "C-H", "radicals_formed": "CSC1[CH]CCC(C(C)(C)C)C1 + [H]", "bond_dissociation_enthalpy_kj_per_mol": 411}
{"bond": "C-H", "radicals_formed": "CSC1[CH]C(C(C)(C)C)CCC1 + [H]", "bond_dissociation_enthalpy_kj_per_mol": 408}
{"bond": "C-H", "radicals_formed": "CSC1CCC[C](C(C)(C)C)C1 + [H]", "bond_dissociation_enthalpy_kj_per_mol": 407}
{"bond": "C-H", "radicals_formed": "[CH2]SC1CCCC(C(C)(C)C)C1 + [H]", "bond_dissociation_enthalpy_kj_per_mol": 390}
{"bond": "C-H", "radicals_formed": "CS[C]1CCCC(C(C)(C)C)C1 + [H]", "bond_dissociation_enthalpy_kj_per_mol": 387}
{"bond": "C-C", "radicals_formed": "CSC1CCCC([C](C)C)C1 + [CH3]", "bond_dissociation_enthalpy_kj_per_mol": 358}
{"bond": "C-C", "radicals_formed": "CSC1C[CH]CCC1 + C[C](C)C", "bond_dissociation_enthalpy_kj_per_mol": 349}
{"bond": "C-S", "radicals_formed": "[CH3] + CC(C)(C)C1CCCC([S])C1", "bond_dissociation_enthalpy_kj_per_mol": 308}
{"bond": "C-S", "radicals_formed": "C[S] + CC(C)(C)C1C[CH]CCC1", "bond_dissociation_enthalpy_kj_per_mol": 305}

### CSC1CCCC(C(C)=O)C1

{"bond": "C-H", "radicals_formed": "CSC1CC[CH]C(C(C)=O)C1 + [H]", "bond_dissociation_enthalpy_kj_per_mol": 417}
{"bond": "C-H", "radicals_formed": "CSC1C[CH]CC(C(C)=O)C1 + [H]", "bond_dissociation_enthalpy_kj_per_mol": 414}
{"bond": "C-H", "radicals_formed": "CSC1[CH]CCC(C(C)=O)C1 + [H]", "bond_dissociation_enthalpy_kj_per_mol": 409}
{"bond": "C-H", "radicals_formed": "CSC1[CH]C(C(C)=O)CCC1 + [H]", "bond_dissociation_enthalpy_kj_per_mol": 409}
{"bond": "C-H", "radicals_formed": "[CH2]C(=O)C1CCCC(SC)C1 + [H]", "bond_dissociation_enthalpy_kj_per_mol": 402}
{"bond": "C-H", "radicals_formed": "[CH2]SC1CCCC(C(C)=O)C1 + [H]", "bond_dissociation_enthalpy_kj_per_mol": 390}
{"bond": "C-H", "radicals_formed": "CS[C]1CCCC(C(C)=O)C1 + [H]", "bond_dissociation_enthalpy_kj_per_mol": 386}
{"bond": "C-H", "radicals_formed": "CSC1CCC[C](C(C)=O)C1 + [H]", "bond_dissociation_enthalpy_kj_per_mol": 371}
{"bond": "C-C", "radicals_formed": "CSC1CCCC([C]=O)C1 + [CH3]", "bond_dissociation_enthalpy_kj_per_mol": 350}
{"bond": "C-C", "radicals_formed": "CSC1C[CH]CCC1 + C[C]=O", "bond_dissociation_enthalpy_kj_per_mol": 343}
{"bond": "C-S", "radicals_formed": "[CH3] + CC(=O)C1CCCC([S])C1", "bond_dissociation_enthalpy_kj_per_mol": 307}
{"bond": "C-S", "radicals_formed": "C[S] + CC(=O)C1C[CH]CCC1", "bond_dissociation_enthalpy_kj_per_mol": 302}